Enthalpies of isomers (computed, isolated molecules, 298.15 K, machine-learned potential, ±0.3 kcal/mol)

C16H27O2P

| isomer | relative enthalpy (kcal/mol) |
| --- | --- |
| C=C[C@@]1(P(C)C)CC[C@H](CO[C@@H]2CO[C@@H]3C[C@@H]3C2)C1 | 0.0 |
| C=C[C@@]1(P(C)C)CC[C@@H](CO[C@@H]2CO[C@H]3C[C@H]3C2)C1 | 0.2 |
| C=C[C@@]1(P(C)C)CC[C@H](CO[C@@H]2CO[C@@H]3C[C@H]3C2)C1 | 34.5 |

C14H14N2O

| isomer | relative enthalpy (kcal/mol) |
| --- | --- |
| Nc1ccc(C/C(=N\O)c2ccccc2)cc1 | 0.0 |
| Nc1ccc(C/C(=N/O)c2ccccc2)cc1 | 1.9 |